Conformers, calculated (gas phase, atoms numbered as in the SMILES, hydrogens last, ±0.4 kJ/mol):

COc1ncncc1[C@H](N)C#CN1CN[C@H]2CCCCCC[C@@H]2C1:

{"conformer": "1", "shape": "C1-O2-C3-N4 1°; C7-C8-C9-N10 114°; C8-C9-N10-H31 52°", "relative_energy_kj_per_mol": 0.0}
{"conformer": "2", "shape": "C1-O2-C3-N4 -2°; C7-C8-C9-N10 -118°; C8-C9-N10-H31 -67°", "relative_energy_kj_per_mol": 1.0}
{"conformer": "3", "shape": "C1-O2-C3-N4 2°; C7-C8-C9-N10 112°; C8-C9-N10-H31 68°", "relative_energy_kj_per_mol": 2.1}
{"conformer": "4", "shape": "C1-O2-C3-N4 1°; C7-C8-C9-N10 26°; C8-C9-N10-H31 -168°", "relative_energy_kj_per_mol": 3.2}
{"conformer": "5", "shape": "C1-O2-C3-N4 -3°; C7-C8-C9-N10 -121°; C8-C9-N10-H31 -68°", "relative_energy_kj_per_mol": 3.5}

COc1ncncc1[C@H](N)C#CN1CN[C@@H]2CCCCCC[C@@H]2C1:

{"conformer": "1", "shape": "C1-O2-C3-N4 1°; C7-C8-C9-N10 23°; C8-C9-N10-H31 -167°", "relative_energy_kj_per_mol": 0.0}
{"conformer": "2", "shape": "C1-O2-C3-N4 -1°; C7-C8-C9-N10 -120°; C8-C9-N10-H31 177°", "relative_energy_kj_per_mol": 1.8}
{"conformer": "3", "shape": "C1-O2-C3-N4 -2°; C7-C8-C9-N10 100°; C8-C9-N10-H31 176°", "relative_energy_kj_per_mol": 2.5}
{"conformer": "4", "shape": "C1-O2-C3-N4 -1°; C7-C8-C9-N10 -121°; C8-C9-N10-H31 176°", "relative_energy_kj_per_mol": 2.6}

COc1ncncc1[C@H](OC(=O)O)[C@@H]1CN[C@H](S(N)(=O)=O)C1:

{"conformer": "1", "shape": "C1-O2-C3-N4 0°; C7-C8-C9-O10 46°; C8-C9-O10-C11 133°; C9-O10-C11-O12 4°; O10-C11-O13-H29 -180°; hydrogen bond N19-H···O12 2.16 Å", "relative_energy_kj_per_mol": 0.0}
{"conformer": "2", "shape": "C1-O2-C3-N4 1°; C7-C8-C9-O10 -116°; C8-C9-O10-C11 78°; C9-O10-C11-O12 2°; O10-C11-O13-H29 180°", "relative_energy_kj_per_mol": 2.3}
{"conformer": "3", "shape": "C1-O2-C3-N4 2°; C7-C8-C9-O10 -118°; C8-C9-O10-C11 76°; C9-O10-C11-O12 1°; O10-C11-O13-H29 -179°", "relative_energy_kj_per_mol": 8.1}
{"conformer": "4", "shape": "C1-O2-C3-N4 -3°; C7-C8-C9-O10 33°; C8-C9-O10-C11 152°; C9-O10-C11-O12 -1°; O10-C11-O13-H29 180°", "relative_energy_kj_per_mol": 8.5}
{"conformer": "5", "shape": "C1-O2-C3-N4 3°; C7-C8-C9-O10 31°; C8-C9-O10-C11 153°; C9-O10-C11-O12 -1°; O10-C11-O13-H29 179°", "relative_energy_kj_per_mol": 9.3}

COc1ncncc1[C@H](OC(=O)O)[C@@H]1CN[C@@H](S(N)(=O)=O)C1:

{"conformer": "1", "shape": "C1-O2-C3-N4 -1°; C7-C8-C9-O10 15°; C8-C9-O10-C11 145°; C9-O10-C11-O12 -8°; O10-C11-O13-H29 179°", "relative_energy_kj_per_mol": 0.0}
{"conformer": "2", "shape": "C1-O2-C3-N4 -1°; C7-C8-C9-O10 17°; C8-C9-O10-C11 83°; C9-O10-C11-O12 3°; O10-C11-O13-H29 -180°", "relative_energy_kj_per_mol": 1.3}
{"conformer": "3", "shape": "C1-O2-C3-N4 0°; C7-C8-C9-O10 -117°; C8-C9-O10-C11 78°; C9-O10-C11-O12 2°; O10-C11-O13-H29 -180°", "relative_energy_kj_per_mol": 3.2}
{"conformer": "4", "shape": "C1-O2-C3-N4 0°; C7-C8-C9-O10 -116°; C8-C9-O10-C11 79°; C9-O10-C11-O12 3°; O10-C11-O13-H29 1°", "relative_energy_kj_per_mol": 8.7}
{"conformer": "5", "shape": "C1-O2-C3-N4 2°; C7-C8-C9-O10 -138°; C8-C9-O10-C11 70°; C9-O10-C11-O12 2°; O10-C11-O13-H29 -179°", "relative_energy_kj_per_mol": 13.9}

COc1ncncc1CCO:

{"conformer": "1", "shape": "C1-O2-C3-N4 -1°; C7-C8-C9-C10 -99°; C8-C9-C10-O11 64°; C9-C10-O11-H21 -65°", "relative_energy_kj_per_mol": 0.0}
{"conformer": "2", "shape": "C1-O2-C3-N4 0°; C7-C8-C9-C10 -95°; C8-C9-C10-O11 -54°; C9-C10-O11-H21 -30°", "relative_energy_kj_per_mol": 2.4}
{"conformer": "3", "shape": "C1-O2-C3-N4 0°; C7-C8-C9-C10 99°; C8-C9-C10-O11 -65°; C9-C10-O11-H21 172°", "relative_energy_kj_per_mol": 2.7}
{"conformer": "4", "shape": "C1-O2-C3-N4 -1°; C7-C8-C9-C10 -101°; C8-C9-C10-O11 180°; C9-C10-O11-H21 68°", "relative_energy_kj_per_mol": 3.5}
{"conformer": "5", "shape": "C1-O2-C3-N4 0°; C7-C8-C9-C10 -103°; C8-C9-C10-O11 -180°; C9-C10-O11-H21 178°", "relative_energy_kj_per_mol": 3.7}

COc1ncncc1NC(=O)c1cc(C(N)=O)ncc1C(C)=O:

{"conformer": "1", "shape": "C1-O2-C3-N4 1°; C7-C8-N9-C10 1°; C8-N9-C10-O11 2°; N9-C10-C12-C13 40°; C13-C14-C15-N16 178°", "relative_energy_kj_per_mol": 0.0}
{"conformer": "2", "shape": "C1-O2-C3-N4 -1°; C7-C8-N9-C10 -4°; C8-N9-C10-O11 0°; N9-C10-C12-C13 -44°; C13-C14-C15-N16 -178°", "relative_energy_kj_per_mol": 0.2}
{"conformer": "3", "shape": "C1-O2-C3-N4 -1°; C7-C8-N9-C10 7°; C8-N9-C10-O11 -2°; N9-C10-C12-C13 48°; C13-C14-C15-N16 179°", "relative_energy_kj_per_mol": 1.1}
{"conformer": "4", "shape": "C1-O2-C3-N4 0°; C7-C8-N9-C10 -3°; C8-N9-C10-O11 2°; N9-C10-C12-C13 -55°; C13-C14-C15-N16 -179°", "relative_energy_kj_per_mol": 1.8}
{"conformer": "5", "shape": "C1-O2-C3-N4 -1°; C7-C8-N9-C10 0°; C8-N9-C10-O11 0°; N9-C10-C12-C13 139°; C13-C14-C15-N16 179°; hydrogen bond N9-H···O23 1.91 Å", "relative_energy_kj_per_mol": 4.8}